Acidities, calculated (gas phase, 298.15 K, ±1.7 kJ/mol):

CCB(O)O

ion formed: atom | deprotonation enthalpy (kJ/mol)
CCB([O-])O: O | 1504

CCC#N

C[CH-]C#N: C | 1580

propionic acid (CCC(=O)O)

CCC(=O)[O-]: O | 1453
C[CH-]C(=O)O: C | 1554

2-butanone (CCC(C)=O)

[CH2-]C(=O)CC: C | 1544
C[CH-]C(C)=O: C | 1544

CCCC(C)=O

CC[CH-]C(C)=O: C | 1537
[CH2-]C(=O)CCC: C | 1538

CCCC=O

CC[CH-]C=O: C | 1527

CCCCC#N

CCC[CH-]C#N: C | 1570